Reaction enthalpies from bond strengths (computed, gas phase, 298.15 K, bond dissociation enthalpies in kJ/mol, ±3 kJ/mol):

CC(=O)CCC(C=O)c1ccc(F)cc1 + O (water) -> CC(=O)CCO + O=CCc1ccc(F)cc1; broken C-C in CC(=O)CCC(C=O)c1ccc(F)cc1 304, O-H in O (water) 496; formed C-O in CC(=O)CCO 403, C-H in O=CCc1ccc(F)cc1 343; ΔH 800 - 746 = 54 kJ/mol

CC(=O)CCC(C=O)c1ccc([N+](=O)[O-])cc1 + Cl (hydrogen chloride) -> O=CC(CCl)c1ccc([N+](=O)[O-])cc1 + CC(C)=O (acetone); broken C-C in CC(=O)CCC(C=O)c1ccc([N+](=O)[O-])cc1 361, Cl-H in Cl (hydrogen chloride) 431; formed C-Cl in O=CC(CCl)c1ccc([N+](=O)[O-])cc1 352, C-H in CC(C)=O (acetone) 403; ΔH 792 - 755 = 37 kJ/mol